# Electron affinities of radicals, calculated (isolated molecules, 298.15 K, machine-learned potential, ±0.5 kcal/mol)

radical	anion	electron affinity (kcal/mol)
C1CC2CCC2C[N]O1	C1CC2CCC2C[N-]O1	16.7
[CH2]C(=O)OC1CCCO1	[CH2-]C(=O)OC1CCCO1	43.0
CCC=N[CH]S(C)(=O)=O	CCC=N[CH-]S(C)(=O)=O	47.1
[CH2]S(=O)(=O)CN=CCC	[CH2-]S(=O)(=O)CN=CCC	52.3
OC=CC=N[S]	OC=CC=N[S-]	54.7
[O]CCC=NCCl	[O-]CCC=NCCl	55.1
[O]C=CC=NS	[O-]C=CC=NS	58.8
[CH2]S(=O)(=O)c1ccns1	[CH2-]S(=O)(=O)c1ccns1	64.2